# Tautomeric equilibria (computed, gas phase, 298.15 K, machine-learned potential, ±1.9 kJ/mol)

tautomer A: tautomer B; ΔH (A to B) (kJ/mol); ΔG (A to B) (kJ/mol)
- C=CC(=O)Cc1ccccc1: C=CC(O)=Cc1ccccc1; 19; 20
- C=CC(=O)Cc1cccs1: C=CC(O)=Cc1cccs1; 12; 14
- C=CC(=O)Cc1ccncc1: C=CC(O)=Cc1ccncc1; 19; 20
- C=CC(=O)Cc1ccncc1: C=CC(=O)C=C1C=CNC=C1; 43; 44
- C=CC=CC(=O)CB(O)O: C=CC=CC(O)=CB(O)O; 20; 23
- C=CC=CC(=O)CC: C=CC=CC(O)=CC; 36; 35
- C=CC=CC(=O)CC=C: C=CC=CC(=O)C=CC; -11; -9
- C=CC=CC(=O)CC=C: C=CC=CC(O)=CC=C; 12; 14